**Conformers of CS[C@H]1[C@H](C)C[C@H]1N(C)C, computed (isolated molecules, atoms numbered as in the SMILES, hydrogens last, ±0.4 kJ/mol)**

| conformer | shape | relative energy (kJ/mol) |
| --- | --- | --- |
| 1 | C1-S2-C3-C4 76°; C6-C7-N8-C9 -61° | 0.00 |
| 2 | C1-S2-C3-C4 -50°; C6-C7-N8-C9 -61° | 2.69 |
| 3 | C1-S2-C3-C4 -46°; C6-C7-N8-C9 -63° | 5.89 |
| 4 | C1-S2-C3-C4 161°; C6-C7-N8-C9 177° | 9.67 |